Molecules in contact, calculated (isolated molecules, best geometry found, against the relaxed molecules far apart, ±0.4 kJ/mol)

pair: energy gained on contact (kJ/mol)
- methane (C) with pyrrole (c1cc[nH]c1): 6.6
- O=[N+]([O-])/C=C/P with fluoroform (FC(F)F): 17.4
- water (O) with acrolein (C=CC=O): 27.3
- CN(C)/C=C/Cl with 2-pyridone (O=c1cccc[nH]1): 38.8
- C1=CC1[C@@H]1CO1 with 2-pyridone (O=c1cccc[nH]1): 45.8
- 2-pyridone (O=c1cccc[nH]1) with dimethyl sulfone (CS(C)(=O)=O): 61.3